**Calculated conformers (isolated molecules, atoms numbered as in the SMILES, hydrogens last, ±0.1 kcal/mol)**

F[C@@H]1CCC[C@@H]2OC[C@@H]12:

conformer,shape,energy above the lowest (kcal/mol)
1,F1 on C2 equatorial; O7 on C6 equatorial; C8 on C9 equatorial,0.00
2,differs in other angles,3.42

F[C@@H]1CCC[C@H]2OC[C@@H]12:

conformer,shape,energy above the lowest (kcal/mol)
1,differs in other angles,0.00
2,differs in other angles,1.35
3,differs in other angles,2.69

F[C@@H]1CCCC[C@@H](C#C[C@@]23CCCC[C@@H]2ONC3)C1:

conformer,shape,energy above the lowest (kcal/mol)
1,differs in other angles,0.00
2,C9 on C10 equatorial; C18 on C10 axial; O16 on C15 equatorial,0.32
3,differs in other angles,0.89
4,differs in other angles,1.06
5,differs in other angles,4.52